## Computed geometry (isolated molecules, Å, at the energy minimum)

### c1cnc2c(c1)CCCCS2, C9H11NS

Rotational constants (GHz): 1.716, 0.851, 0.621

22
c1cnc2c(c1)CCCCS2 C9H11NS
C -1.1550 -1.8489 0.2061
C -1.2862 0.5045 -0.1197
H 2.9962 1.6517 0.2200
C -3.0686 -0.5769 0.8224
H -2.8982 -2.6923 1.1550
C -0.5612 -0.6880 -0.2816
H -4.0687 -0.4933 1.2265
C 1.9500 -0.1678 -0.1966
C -2.4197 -1.8020 0.7745
N -2.5149 0.5601 0.3977
H 1.1664 3.2005 0.2609
H 0.9739 -1.8032 -1.1908
H 2.2201 1.6195 -1.3553
C 2.0890 1.3436 -0.3066
H 1.8700 -0.4598 0.8539
H 0.7206 1.8549 1.2994
H 2.8674 -0.6199 -0.5772
C 0.9263 2.1370 0.2662
H -0.6294 -2.7911 0.1160
C 0.7679 -0.7533 -0.9780
H 0.6905 -0.2384 -1.9392
S -0.6362 2.0632 -0.6533

### c1cnc2c(c1)CCCS2, C8H9NS

Rotational constants (GHz): 2.220, 1.048, 0.732

19
c1cnc2c(c1)CCCS2 C8H9NS
H 1.2075 -2.0951 -0.3587
C 0.8000 -0.1476 -1.1939
H 3.0356 -1.3012 1.1753
H 1.3706 0.7542 -1.4349
H -3.3157 1.0994 1.9562
H 0.4160 -0.5327 -2.1395
C -1.5558 0.6711 -0.8858
H 2.8064 0.3368 0.5639
N -1.3767 0.4419 1.8663
H -3.5662 1.3595 -0.5119
C 1.7367 -1.1615 -0.5556
C -0.3682 0.2232 -0.3172
C -0.3379 0.1391 1.0828
C 2.3088 -0.6171 0.7403
H 2.5546 -1.3816 -1.2435
S 1.0467 -0.4097 2.0196
H -1.6252 0.7493 -1.9637
C -2.4982 0.8655 1.2868
C -2.6389 1.0066 -0.0866